# Bond lengths and angles, calculated (isolated molecules, atoms numbered as in the SMILES, hydrogens last)

## C=C[C@H]1CCC[C@@H](Cl)N1

bond	length (Å)
C1=C2	1.333
C2-C3	1.506
C3-C4	1.528
C4-C5	1.524
C5-C6	1.521
C6-C7	1.514
C7-Cl8	1.890
C7-N9	1.402
N9-C3	1.469
C1-H10	1.083
C1-H11	1.080
C2-H12	1.082
C3-H13	1.092
C4-H14	1.090
C4-H15	1.092
C5-H16	1.090
C5-H17	1.091
C6-H18	1.093
C6-H19	1.087
C7-H20	1.084
N9-H21	1.009

angle	value (degrees)
C1-C2-C3	122.4
C2-C3-C4	112.6
C2-C3-N9	113.9
C4-C3-N9	109.0
C3-C4-C5	111.8
C4-C5-C6	109.4
C5-C6-C7	111.1
C6-C7-Cl8	107.1
C6-C7-N9	112.7
Cl8-C7-N9	114.1
C7-N9-C3	120.2

## C=CCC[C@H]([SiH3])C(=O)O

bond	length (Å)
C1=C2	1.332
C2-C3	1.495
C3-C4	1.529
C4-C5	1.530
C5-Si6	1.892
C5-C7	1.496
C7=O8	1.205
C7-O9	1.352
C1-H10	1.083
C1-H11	1.080
C2-H12	1.085
C3-H13	1.093
C3-H14	1.092
C4-H15	1.092
C4-H16	1.091
C5-H17	1.093
Si6-H18	1.475
Si6-H19	1.474
Si6-H20	1.474
O9-H21	0.966

angle	value (degrees)
C1-C2-C3	124.5
C2-C3-C4	111.9
C3-C4-C5	112.7
C4-C5-Si6	110.1
C4-C5-C7	111.7
Si6-C5-C7	109.7
C5-C7-O8	125.8
C5-C7-O9	112.1
O8-C7-O9	122.1

## CC(=O)CCC(=O)SCC1CCC1

bond	length (Å)
C1-C2	1.504
C2=O3	1.211
C2-C4	1.516
C4-C5	1.516
C5-C6	1.515
C6=O7	1.209
C6-S8	1.769
S8-C9	1.809
C9-C10	1.511
C10-C11	1.547
C11-C12	1.544
C12-C13	1.545
C13-C10	1.546
C1-H14	1.090
C1-H15	1.091
C1-H16	1.085
C4-H17	1.090
C4-H18	1.093
C5-H19	1.089
C5-H20	1.091
C9-H21	1.090
C9-H22	1.090
C10-H23	1.092
C11-H24	1.091
C11-H25	1.088
C12-H26	1.089
C12-H27	1.087
C13-H28	1.087
C13-H29	1.089

angle	value (degrees)
C1-C2-O3	122.3
C1-C2-C4	116.4
O3-C2-C4	121.3
C2-C4-C5	111.8
C4-C5-C6	110.5
C5-C6-O7	122.9
C5-C6-S8	113.1
O7-C6-S8	124.0
C6-S8-C9	100.4
S8-C9-C10	112.2
C9-C10-C11	117.9
C9-C10-C13	119.3
C11-C10-C13	88.1
C10-C11-C12	87.9

## CS[C@H]1CC[C@@H](C(=O)O)C1

bond	length (Å)
C1-S2	1.800
S2-C3	1.816
C3-C4	1.529
C4-C5	1.537
C5-C6	1.552
C6-C7	1.510
C7=O8	1.205
C7-O9	1.348
C6-C10	1.534
C10-C3	1.526
C1-H11	1.088
C1-H12	1.087
C1-H13	1.087
C3-H14	1.090
C4-H15	1.091
C4-H16	1.089
C5-H17	1.086
C5-H18	1.088
C6-H19	1.092
O9-H20	0.965
C10-H21	1.087
C10-H22	1.092

angle	value (degrees)
C1-S2-C3	101.2
S2-C3-C4	107.0
S2-C3-C10	113.4
C4-C3-C10	102.0
C3-C4-C5	104.3
C4-C5-C6	105.2
C5-C6-C7	114.2
C5-C6-C10	105.8
C7-C6-C10	111.5
C6-C7-O8	125.7
C6-C7-O9	112.3
O8-C7-O9	121.9
C6-C10-C3	104.3